**Calculated conformers (isolated molecules, atoms numbered as in the SMILES, hydrogens last, ±0.004 eV)**

NC[C@H](CC=O)C1CCC1:

| conformer | shape | energy above the lowest (eV) |
| --- | --- | --- |
| 1 | H11-N1-C2-C3 -68°; N1-C2-C3-C4 -61°; C2-C3-C4-C5 152°; C3-C4-C5-O6 -12°; C2-C3-C7-C8 -64° | 0.000 |
| 2 | H11-N1-C2-C3 84°; N1-C2-C3-C4 -62°; C2-C3-C4-C5 71°; C3-C4-C5-O6 -126°; C2-C3-C7-C8 -65° | 0.003 |
| 3 | H11-N1-C2-C3 79°; N1-C2-C3-C4 -53°; C2-C3-C4-C5 -56°; C3-C4-C5-O6 95°; C2-C3-C7-C8 -67° | 0.016 |
| 4 | H11-N1-C2-C3 -55°; N1-C2-C3-C4 -62°; C2-C3-C4-C5 76°; C3-C4-C5-O6 -128°; C2-C3-C7-C8 -65° | 0.039 |
| 5 | H11-N1-C2-C3 -74°; N1-C2-C3-C4 61°; C2-C3-C4-C5 154°; C3-C4-C5-O6 -16°; C2-C3-C7-C8 -62° | 0.063 |

CC(C)(C)c1cccc(OCCN)c1:

| conformer | shape | energy above the lowest (eV) |
| --- | --- | --- |
| 1 | C1-C2-C5-C6 -179°; C8-C9-O10-C11 1°; C9-O10-C11-C12 178°; O10-C11-C12-N13 -65°; C11-C12-N13-H31 62° | 0.000 |
| 2 | C1-C2-C5-C6 0°; C8-C9-O10-C11 -180°; C9-O10-C11-C12 178°; O10-C11-C12-N13 -65°; C11-C12-N13-H31 61° | 0.004 |
| 3 | C1-C2-C5-C6 -120°; C8-C9-O10-C11 -2°; C9-O10-C11-C12 -176°; O10-C11-C12-N13 65°; C11-C12-N13-H31 -179° | 0.008 |
| 4 | C1-C2-C5-C6 -120°; C8-C9-O10-C11 -179°; C9-O10-C11-C12 178°; O10-C11-C12-N13 -62°; C11-C12-N13-H31 -62° | 0.010 |
| 5 | C1-C2-C5-C6 180°; C8-C9-O10-C11 -1°; C9-O10-C11-C12 -178°; O10-C11-C12-N13 178°; C11-C12-N13-H31 169° | 0.056 |

CN(C)/C=C/[C@H]1C[C@H]1CCl:

| conformer | shape | energy above the lowest (eV) |
| --- | --- | --- |
| 1 | C1-N2-C4-C5 -8°; C4-C5-C6-C7 27°; C7-C8-C9-Cl10 153° | 0.000 |
| 2 | C1-N2-C4-C5 145°; C4-C5-C6-C7 34°; C7-C8-C9-Cl10 153° | 0.003 |
| 3 | C1-N2-C4-C5 -146°; C4-C5-C6-C7 -136°; C7-C8-C9-Cl10 163° | 0.039 |
| 4 | C1-N2-C4-C5 7°; C4-C5-C6-C7 156°; C7-C8-C9-Cl10 -82° | 0.048 |
| 5 | C1-N2-C4-C5 148°; C4-C5-C6-C7 -132°; C7-C8-C9-Cl10 164° | 0.059 |

CN(C)/C=C/[C@H]1C[C@@H]1CCl:

| conformer | shape | energy above the lowest (eV) |
| --- | --- | --- |
| 1 | C1-N2-C4-C5 8°; C4-C5-C6-C7 149°; C7-C8-C9-Cl10 81° | 0.000 |
| 2 | C1-N2-C4-C5 -146°; C4-C5-C6-C7 -113°; C7-C8-C9-Cl10 -153° | 0.008 |
| 3 | C1-N2-C4-C5 -145°; C4-C5-C6-C7 26°; C7-C8-C9-Cl10 -150° | 0.011 |
| 4 | C1-N2-C4-C5 145°; C4-C5-C6-C7 32°; C7-C8-C9-Cl10 81° | 0.015 |
| 5 | C1-N2-C4-C5 -145°; C4-C5-C6-C7 -104°; C7-C8-C9-Cl10 82° | 0.025 |